Geometry, calculated (gas phase, Å, at the energy minimum):

OCC[C@H](O)[SiH3], C3H10O2Si

16
C3H10O2Si
H -1.865 -2.631 -0.345
H 1.962 1.823 2.220
H 0.141 -1.933 -1.226
H -1.100 0.809 -0.745
Si 1.326 1.816 0.891
C -0.718 -1.261 -1.154
C 0.461 0.170 0.584
O -0.446 0.003 1.674
H 0.345 2.914 0.798
H 0.430 0.472 -1.552
H -1.026 -0.731 1.442
H 1.216 -0.630 0.599
H 2.363 2.012 -0.147
O -1.619 -1.727 -0.147
H -1.221 -1.235 -2.124
C -0.249 0.127 -0.768

Rotational constants (GHz): 6.132, 1.476, 1.261

OCC[C@H](O)c1ccco1, C7H10O3

20
C7H10O3
O -2.034 -0.876 -0.074
O 0.622 1.301 1.107
H 1.786 3.013 1.030
H 0.795 -1.296 1.691
C -0.988 -0.501 0.796
H 0.192 3.690 -1.081
C -0.768 1.706 -0.593
H 1.715 -2.433 -0.255
H -1.616 -1.281 -0.844
H -0.350 -2.514 1.125
H -1.572 1.584 -1.295
H 1.387 -0.733 -0.642
C 0.150 2.803 -0.475
C 0.115 -1.559 0.880
C 0.925 -1.691 -0.391
C 0.962 2.506 0.565
H -1.439 -0.402 1.785
H 0.513 -2.045 -2.276
O 0.044 -2.101 -1.442
C -0.438 0.831 0.387

Rotational constants (GHz): 2.325, 0.937, 0.888

OCCC[C@H](O)B(O)O, C4H11BO4

20
C4H11BO4
C 0.446 0.713 0.827
C -0.289 1.459 -0.286
H -2.251 1.072 0.516
B 1.243 -1.317 -0.630
C -1.750 1.101 -0.455
O -1.840 -0.179 -1.087
C 0.533 -0.813 0.710
O 0.642 -1.262 -1.843
H 2.787 -1.829 0.357
H 0.971 -1.000 2.623
H -2.761 -0.391 -1.249
H -2.244 1.850 -1.077
O 1.333 -1.319 1.794
H -0.474 -1.236 0.776
H -0.266 -0.945 -1.775
H 1.467 1.095 0.885
H 0.215 1.317 -1.243
H -0.032 0.958 1.783
O 2.508 -1.802 -0.563
H -0.240 2.527 -0.064

Rotational constants (GHz): 2.227, 1.145, 0.904

OCCC[C@H](O)C(F)(F)F, C5H9F3O2

19
C5H9F3O2
O -0.737 -1.768 -0.953
H -0.245 -0.862 2.248
F 1.756 1.895 -1.942
H -0.871 -0.074 -1.500
C -0.350 0.773 0.893
H 0.178 -2.020 -1.100
C -0.964 -1.704 0.455
H -0.831 -2.697 0.890
H -2.013 -1.429 0.563
C -0.078 -0.706 1.179
F 1.728 -0.121 -1.199
F 2.260 1.506 0.115
O -0.855 0.898 -1.522
C 1.437 1.154 -0.884
C -0.024 1.340 -0.489
H 0.971 -0.951 1.000
H -0.153 2.422 -0.433
H -1.410 0.979 1.054
H 0.201 1.365 1.625

Rotational constants (GHz): 2.046, 0.953, 0.897